Calculated conformers of C1CC[C@@H]2[C@@H](C1)C[C@@H]1CCN[C@@H]12 (gas phase, atoms numbered as in the SMILES, hydrogens last, ±0.1 kcal/mol)

| conformer | shape | relative energy (kcal/mol) |
| --- | --- | --- |
| 1 | C12 on C4 equatorial; C7 on C5 equatorial | 0.00 |
| 2 | C12 on C4 equatorial; C7 on C5 equatorial | 1.20 |
| 3 | differs in other angles | 5.86 |
| 4 | differs in other angles | 7.14 |